**Calculated conformers (gas phase, atoms numbered as in the SMILES, hydrogens last, ±0.4 kJ/mol)**

C=C(C)[C@@H]1C(=O)OC[C@H]1c1ccc([N+](=O)[O-])cc1

conformer,shape,relative energy (kJ/mol)
1,C1-C2-C4-C5 -124°; C8-C9-C10-C11 57°; C12-C13-N14-O15 0°,0.00
2,C1-C2-C4-C5 113°; C8-C9-C10-C11 -116°; C12-C13-N14-O15 0°,1.91
3,C1-C2-C4-C5 117°; C8-C9-C10-C11 -66°; C12-C13-N14-O15 0°,2.95
4,C1-C2-C4-C5 105°; C8-C9-C10-C11 44°; C12-C13-N14-O15 1°,3.64

CC(=O)Nc1c(O)cccc1B(O)O[Si](C)(C)C

conformer,shape,relative energy (kJ/mol)
1,C1-C2-N4-C5 174°; C2-N4-C5-C6 42°; C5-C6-O7-H23 -36°; C10-C11-B12-O13 147°; C11-B12-O13-H27 -179°; hydrogen bond N4-H···O13 1.96 Å; hydrogen bond O7-H···O3 1.65 Å,0.00
2,C1-C2-N4-C5 179°; C2-N4-C5-C6 42°; C5-C6-O7-H23 -37°; C10-C11-B12-O13 35°; C11-B12-O13-H27 -176°; hydrogen bond O7-H···O3 1.67 Å,12.18
3,C1-C2-N4-C5 -21°; C2-N4-C5-C6 102°; C5-C6-O7-H23 4°; C10-C11-B12-O13 40°; C11-B12-O13-H27 4°,17.75
4,C1-C2-N4-C5 -175°; C2-N4-C5-C6 -43°; C5-C6-O7-H23 37°; C10-C11-B12-O13 134°; C11-B12-O13-H27 -6°; hydrogen bond O7-H···O3 1.67 Å,19.89

COC(=O)C(=C=O)Cc1ccc(Cl)cc1

conformer,shape,relative energy (kJ/mol)
1,C1-O2-C3-O4 0°; O2-C3-C5-C6 1°; C3-C5-C8-C9 80°; C5-C8-C9-C10 -88°,0.00
2,C1-O2-C3-O4 0°; O2-C3-C5-C6 0°; C3-C5-C8-C9 -85°; C5-C8-C9-C10 -101°,0.09
3,C1-O2-C3-O4 0°; O2-C3-C5-C6 2°; C3-C5-C8-C9 -126°; C5-C8-C9-C10 -102°,4.34
4,C1-O2-C3-O4 1°; O2-C3-C5-C6 -178°; C3-C5-C8-C9 79°; C5-C8-C9-C10 -94°,8.84

N#CC[C@@H](O)[C@@H](O)CCF

conformer,shape,relative energy (kJ/mol)
1,C2-C3-C4-O5 55°; C3-C4-O5-H14 -59°; C3-C4-C6-O7 -61°; C4-C6-O7-H16 -57°; C4-C6-C8-C9 169°,0.00
2,C2-C3-C4-O5 53°; C3-C4-O5-H14 -59°; C3-C4-C6-O7 -64°; C4-C6-O7-H16 -50°; C4-C6-C8-C9 61°; hydrogen bond O7-H···O5 2.19 Å,0.46
3,C2-C3-C4-O5 -66°; C3-C4-O5-H14 -158°; C3-C4-C6-O7 65°; C4-C6-O7-H16 -158°; C4-C6-C8-C9 -55°,5.29
4,C2-C3-C4-O5 63°; C3-C4-O5-H14 -70°; C3-C4-C6-O7 175°; C4-C6-O7-H16 50°; C4-C6-C8-C9 176°,5.66
5,C2-C3-C4-O5 -177°; C3-C4-O5-H14 179°; C3-C4-C6-O7 -174°; C4-C6-O7-H16 105°; C4-C6-C8-C9 -60°,8.97

N#CCCNC(=O)[C@@H](N)CN

conformer,shape,relative energy (kJ/mol)
1,C2-C3-C4-N5 -54°; C3-C4-N5-C6 103°; C4-N5-C6-O7 6°; N5-C6-C8-N9 7°; C6-C8-N9-H18 -147°; hydrogen bond N5-H···N9 2.10 Å; hydrogen bond N9-H···N11 2.29 Å,0.00
2,C2-C3-C4-N5 60°; C3-C4-N5-C6 73°; C4-N5-C6-O7 5°; N5-C6-C8-N9 -160°; C6-C8-N9-H18 72°; hydrogen bond N5-H···N11 1.97 Å,5.79
3,C2-C3-C4-N5 58°; C3-C4-N5-C6 72°; C4-N5-C6-O7 3°; N5-C6-C8-N9 18°; C6-C8-N9-H18 73°,6.41
4,C2-C3-C4-N5 57°; C3-C4-N5-C6 71°; C4-N5-C6-O7 4°; N5-C6-C8-N9 18°; C6-C8-N9-H18 80°,7.39
5,C2-C3-C4-N5 61°; C3-C4-N5-C6 74°; C4-N5-C6-O7 5°; N5-C6-C8-N9 -16°; C6-C8-N9-H18 -82°,8.83

COC(=O)c1cccc([N+](=O)[O-])c1

conformer,shape,relative energy (kJ/mol)
1,C1-O2-C3-O4 0°; O2-C3-C5-C6 180°; C8-C9-N10-O11 -180°,0.00
2,C1-O2-C3-O4 0°; O2-C3-C5-C6 0°; C8-C9-N10-O11 -1°,1.59